**Enthalpies of homolysis, computed (gas phase, 298.15 K, ±0.019 eV)**

COC(=N)C[Si](C)(C)C

{"bond": "C-H", "radicals_formed": "[CH2][Si](C)(C)CC(=N)OC + [H]", "enthalpy_of_homolysis_ev": 4.394}
{"bond": "C-H", "radicals_formed": "[CH2]OC(=N)C[Si](C)(C)C + [H]", "enthalpy_of_homolysis_ev": 4.289}
{"bond": "N-H", "radicals_formed": "COC(=[N])C[Si](C)(C)C + [H]", "enthalpy_of_homolysis_ev": 4.274}
{"bond": "C-O", "radicals_formed": "C[O] + C[Si](C)(C)C[C]=N", "enthalpy_of_homolysis_ev": 4.244}
{"bond": "C-C", "radicals_formed": "CO[C]=N + [CH2][Si](C)(C)C", "enthalpy_of_homolysis_ev": 4.104}
{"bond": "C-H", "radicals_formed": "COC(=N)[CH][Si](C)(C)C + [H]", "enthalpy_of_homolysis_ev": 4.080}
{"bond": "C-Si", "radicals_formed": "COC(=N)C[Si](C)C + [CH3]", "enthalpy_of_homolysis_ev": 4.029}
{"bond": "C-Si", "radicals_formed": "[CH2]C(=N)OC + C[Si](C)C", "enthalpy_of_homolysis_ev": 3.781}
{"bond": "C-O", "radicals_formed": "[CH3] + C[Si](C)(C)CC(=N)[O]", "enthalpy_of_homolysis_ev": 3.335}

CCSC

{"bond": "C-H", "radicals_formed": "[CH2]CSC + [H]", "enthalpy_of_homolysis_ev": 4.356}
{"bond": "C-H", "radicals_formed": "[CH2]SCC + [H]", "enthalpy_of_homolysis_ev": 4.044}
{"bond": "C-H", "radicals_formed": "C[CH]SC + [H]", "enthalpy_of_homolysis_ev": 4.013}
{"bond": "C-C", "radicals_formed": "[CH3] + [CH2]SC", "enthalpy_of_homolysis_ev": 3.550}
{"bond": "C-S", "radicals_formed": "CC[S] + [CH3]", "enthalpy_of_homolysis_ev": 3.173}
{"bond": "C-S", "radicals_formed": "[CH2]C + C[S]", "enthalpy_of_homolysis_ev": 3.131}